# Tautomeric equilibria (calculated, isolated molecules, 298.15 K, ±0.4 kcal/mol)

| tautomer A | tautomer B | ΔH (A to B) (kcal/mol) | ΔG (A to B) (kcal/mol) | B at equilibrium (%) |
| --- | --- | --- | --- | --- |
| C=C(O)NN1CCC(CN)C1 | CC(=O)NN1CCC(CN)C1 | -21.9 | -22.0 | >99 |
| CC(O)=NN1CCC(CN)C1 | CC(=O)NN1CCC(CN)C1 | -4.2 | -3.9 | >99 |
| N=c1ccc2ccc(F)cc2[nH]1 | Nc1ccc2ccc(F)cc2n1 | -9.5 | -9.4 | >99 |
| CN(C)C1CCC(=[N+]([O-])O)C1 | CN(C)C1CCC([N+](=O)[O-])C1 | -9.4 | -9.3 | >99 |
| CC(=N)C(O)NCC=O | CC(N)C(=O)NCC=O | -21.2 | -21.3 | >99 |
| C=C(N)C(O)NCC=O | CC(N)C(=O)NCC=O | -27.2 | -27.4 | >99 |
| CC(N)C(O)=NCC=O | CC(N)C(=O)NCC=O | -13.4 | -13.2 | >99 |
| CC(N)=C(O)NCC=O | CC(N)C(=O)NCC=O | -25.1 | -25.5 | >99 |